# Enthalpies of isomers, calculated (gas phase, 298.15 K)

## C16H27N3OS (±0.3 kcal/mol)

isomer                                                          relative enthalpy (kcal/mol)
CS[C@@]12C[C@@H]1[C@H](NC(=O)N[C@@H]1CCCCC[C@@H]3C[C@@H]31)CN2  3.5
CS[C@@]12C[C@@H]1[C@@H](NC(=O)N[C@H]1CCCCC[C@H]3C[C@H]31)CN2    1.6
CS[C@@]12C[C@@H]1[C@@H](NC(=O)N[C@@H]1CCCCC[C@H]3C[C@H]31)CN2   0.5
CS[C@@]12C[C@@H]1[C@H](NC(=O)N[C@H]1CCCCC[C@@H]3C[C@@H]31)CN2   0.0

## C12H12O3 (±0.7 kcal/mol)

isomer                      relative enthalpy (kcal/mol)
O=C(O)CC=C=CCOc1ccccc1      34.3
CC(=O)OC(=C=O)CCc1ccccc1    22.5
O=CCOC(=O)/C=C/Cc1ccccc1    15.3
C=Cc1cccc(C(=O)OCC(C)=O)c1  6.1
O=C(O)/C=C/C(=O)CCc1ccccc1  0.0